**Computed geometry (isolated molecules, Å, at the energy minimum)**

12
C4H5NO2
N -0.8263 0.5751 1.4825
H 1.6780 -0.3903 -2.2820
C -0.6982 -1.2190 -0.3240
C 0.9784 -0.3775 -1.4700
H -1.4549 -1.9586 -0.1369
O 1.3969 1.6088 -0.1166
H -1.7878 0.8653 1.3837
C -0.3395 -0.0761 0.3169
C 0.7517 0.4648 -0.4340
H -0.7524 -0.0080 2.3027
H 0.9673 1.9344 0.6842
O 0.0866 -1.4189 -1.4067

Structure: Nc1cocc1O

12
C4H5NOS
H -1.2563 0.2153 -2.4644
H 1.6717 0.0444 1.9578
H 0.1016 0.5276 2.1799
N 0.7131 -0.1112 1.6926
C -0.7736 0.2085 -0.2907
O 0.6818 -0.2534 -1.9107
H -2.5480 -0.4156 1.0971
H 2.3791 -0.6279 -0.7638
C 1.3432 -0.3520 -0.7104
C 0.5001 -0.0727 0.3161
C -0.5909 0.0846 -1.6312
S -2.2219 0.7525 0.5276

Structure: Nc1cocc1S

13
C6H4O3
C -1.3312 -0.9669 1.1413
H -2.0956 -1.1872 0.3862
C 1.3780 0.8631 -0.5534
C 0.1720 0.2423 -0.6597
C -0.5872 0.1105 -1.9005
H 2.0102 1.3590 -1.2676
O 1.8302 0.8186 0.7196
O -1.6580 -0.4501 -1.9850
O -1.4545 -1.3105 2.2970
C 0.8969 0.1554 1.4478
H -0.1150 0.5644 -2.7878
C -0.1468 -0.2278 0.6674
H 1.1010 0.0293 2.4946

Structure: O=Cc1cocc1C=O

15
C6H6O3
C -1.7101 -0.6004 -0.3541
H 1.1976 2.0002 -0.3408
H -1.5805 2.0566 0.0062
H 0.3887 -2.9831 -0.2762
C -0.5997 1.6331 0.2150
C 0.4621 -0.7735 0.0626
C -0.0540 -2.0046 -0.2171
H -0.3731 1.8206 1.2686
O -1.3698 -1.9237 -0.4721
H -2.7440 -0.3692 -0.5323
H 2.5064 -1.4002 0.4258
C -0.6396 0.1563 -0.0261
C 1.8607 -0.5108 0.3527
O 2.3326 0.6005 0.5078
O 0.3226 2.2982 -0.6200

Structure: O=Cc1cocc1CO